## Conformers, computed (gas phase, atoms numbered as in the SMILES, hydrogens last, ±0.4 kJ/mol)

### COc1[nH]cc2ccc(C(N)=O)cc12

conformer,shape,energy above the lowest (kJ/mol)
1,C1-O2-C3-N4 -178°; C8-C9-C10-N11 -14°; C9-C10-N11-H22 -22°,0.0
2,C1-O2-C3-N4 172°; C8-C9-C10-N11 159°; C9-C10-N11-H22 -171°,3.7
3,C1-O2-C3-N4 2°; C8-C9-C10-N11 162°; C9-C10-N11-H22 -171°,10.0
4,C1-O2-C3-N4 -2°; C8-C9-C10-N11 -16°; C9-C10-N11-H22 -23°,11.4

### O[C@H](/C=C/c1ccco1)c1ccncc1

conformer,shape,energy above the lowest (kJ/mol)
1,H16-O1-C2-C3 -49°; O1-C2-C3-C4 120°; C3-C4-C5-C6 -180°; O1-C2-C10-C11 7°,0.0
2,H16-O1-C2-C3 175°; O1-C2-C3-C4 -1°; C3-C4-C5-C6 -178°; O1-C2-C10-C11 -124°,2.1
3,H16-O1-C2-C3 -60°; O1-C2-C3-C4 -9°; C3-C4-C5-C6 -180°; O1-C2-C10-C11 25°,4.3
4,H16-O1-C2-C3 -51°; O1-C2-C3-C4 120°; C3-C4-C5-C6 -5°; O1-C2-C10-C11 6°,4.6
5,H16-O1-C2-C3 -23°; O1-C2-C3-C4 -115°; C3-C4-C5-C6 -179°; O1-C2-C10-C11 -155°,6.4

### O[C@H](/C=C\c1ccco1)c1ccncc1

conformer,shape,energy above the lowest (kJ/mol)
1,H16-O1-C2-C3 -59°; O1-C2-C3-C4 135°; C3-C4-C5-C6 -176°; O1-C2-C10-C11 -167°,0.0
2,H16-O1-C2-C3 -67°; O1-C2-C3-C4 79°; C3-C4-C5-C6 170°; O1-C2-C10-C11 -178°,0.1
3,H16-O1-C2-C3 -68°; O1-C2-C3-C4 77°; C3-C4-C5-C6 173°; O1-C2-C10-C11 -175°,0.2
4,H16-O1-C2-C3 180°; O1-C2-C3-C4 142°; C3-C4-C5-C6 -178°; O1-C2-C10-C11 32°,1.9
5,H16-O1-C2-C3 66°; O1-C2-C3-C4 -65°; C3-C4-C5-C6 -171°; O1-C2-C10-C11 156°,4.5

### NC(=O)c1ccc(Br)o1

conformer,shape,energy above the lowest (kJ/mol)
1,H10-N1-C2-O3 179°; N1-C2-C4-C5 -180°,0.0
2,H10-N1-C2-O3 158°; N1-C2-C4-C5 -12°,15.3

### CC(C)/C=C/N(C)CP(C)C

conformer,shape,energy above the lowest (kJ/mol)
1,C1-C2-C4-C5 -116°; C4-C5-N6-C7 6°; C5-N6-C8-P9 -78°; N6-C8-P9-C10 180°,0.0
2,C1-C2-C4-C5 -126°; C4-C5-N6-C7 -6°; C5-N6-C8-P9 78°; N6-C8-P9-C10 -179°,1.7
3,C1-C2-C4-C5 -124°; C4-C5-N6-C7 -10°; C5-N6-C8-P9 -110°; N6-C8-P9-C10 -48°,4.4
4,C1-C2-C4-C5 118°; C4-C5-N6-C7 -9°; C5-N6-C8-P9 -107°; N6-C8-P9-C10 53°,6.2
5,C1-C2-C4-C5 -122°; C4-C5-N6-C7 -2°; C5-N6-C8-P9 -109°; N6-C8-P9-C10 72°,8.2

### CC(C)/C=C\N(C)CP(C)C

conformer,shape,energy above the lowest (kJ/mol)
1,C1-C2-C4-C5 138°; C4-C5-N6-C7 0°; C5-N6-C8-P9 83°; N6-C8-P9-C10 -79°,0.0
2,C1-C2-C4-C5 -123°; C4-C5-N6-C7 -73°; C5-N6-C8-P9 -154°; N6-C8-P9-C10 76°,0.4
3,C1-C2-C4-C5 -152°; C4-C5-N6-C7 5°; C5-N6-C8-P9 82°; N6-C8-P9-C10 180°,1.9
4,C1-C2-C4-C5 173°; C4-C5-N6-C7 -32°; C5-N6-C8-P9 -102°; N6-C8-P9-C10 52°,3.2
5,C1-C2-C4-C5 -101°; C4-C5-N6-C7 -16°; C5-N6-C8-P9 -105°; N6-C8-P9-C10 -49°,5.6